Computed forces (kJ/mol/Å, ±0.9) and positions (Å), a distorted molecule. Atoms in the order of the SMILES, hydrogens last

# Cc1ccno1

Energy above the relaxed shape: 83.2 kJ/mol

Forces:
C1 256.6 343.5 -453.3
C2 102.9 -155.3 336.8
C3 -163.8 -57.1 99.5
C4 -286.3 147.5 -302.9
N5 308.9 -108.5 257.8
O6 -232.6 84.1 -199.5
H7 117.5 -62.9 164.3
H8 -119.2 -119.6 -26.7
H9 -64.3 -30.7 44.0
H10 61.1 -21.3 41.8
H11 19.3 -19.6 38.4

Positions:
C1 1.061 0.344 -1.168
C2 0.233 0.041 -0.105
C3 -1.070 -0.034 0.067
C4 -1.198 -0.503 1.462
N5 -0.096 -0.581 2.023
O6 0.928 -0.329 1.125
H7 0.420 0.674 -2.094
H8 1.745 1.254 -0.931
H9 1.809 -0.374 -1.538
H10 -1.877 0.191 -0.640
H11 -2.148 -0.629 1.952